**Conformers, calculated (gas phase, atoms numbered as in the SMILES, hydrogens last, ±0.004 eV)**

**COC(=O)[C@@]12C[C@@](N(C)c3ncno3)(C(C)(C)C)CC[C@H]1CCS2**

conformer,shape,relative energy (eV)
1,C1-O2-C3-O4 -4°; O2-C3-C5-C6 40°; C6-C7-N8-C9 27°; C7-N8-C10-N11 161°; C6-C7-C15-C16 -173°,0.000
2,C1-O2-C3-O4 3°; O2-C3-C5-C6 -153°; C6-C7-N8-C9 29°; C7-N8-C10-N11 -15°; C6-C7-C15-C16 -53°,0.041
3,C1-O2-C3-O4 -5°; O2-C3-C5-C6 43°; C6-C7-N8-C9 -149°; C7-N8-C10-N11 6°; C6-C7-C15-C16 -171°,0.052
4,C1-O2-C3-O4 -4°; O2-C3-C5-C6 40°; C6-C7-N8-C9 -148°; C7-N8-C10-N11 -174°; C6-C7-C15-C16 -53°,0.082

**COC(=O)[C@@]12C[C@](N(C)c3ncno3)(C(C)(C)C)CC[C@@H]1CCS2**

conformer,shape,relative energy (eV)
1,C1-O2-C3-O4 -3°; O2-C3-C5-C6 56°; C6-C7-N8-C9 -53°; C7-N8-C10-N11 164°; C6-C7-C15-C16 165°; C3 on C5 axial; S24 on C5 equatorial; N8 on C7 axial; C15 on C7 equatorial; C22 on C21 axial,0.000
2,C1-O2-C3-O4 -1°; O2-C3-C5-C6 60°; C6-C7-N8-C9 142°; C7-N8-C10-N11 -172°; C6-C7-C15-C16 -72°; C3 on C5 axial; S24 on C5 equatorial; N8 on C7 axial; C15 on C7 equatorial; C22 on C21 axial,0.024
3,C1-O2-C3-O4 1°; O2-C3-C5-C6 52°; C6-C7-N8-C9 144°; C7-N8-C10-N11 170°; C6-C7-C15-C16 57°,0.106
4,C1-O2-C3-O4 -1°; O2-C3-C5-C6 58°; C6-C7-N8-C9 138°; C7-N8-C10-N11 -175°; C6-C7-C15-C16 74°,0.113
5,C1-O2-C3-O4 -3°; O2-C3-C5-C6 -115°; C6-C7-N8-C9 -47°; C7-N8-C10-N11 179°; C6-C7-C15-C16 -71°,0.182

**COC(=O)[C@@]12C[C@](N(C)c3ncno3)(C(C)(C)C)CC[C@H]1CCS2**

conformer,shape,relative energy (eV)
1,C1-O2-C3-O4 -4°; O2-C3-C5-C6 53°; C6-C7-N8-C9 -57°; C7-N8-C10-N11 -13°; C6-C7-C15-C16 163°; C3 on C5 axial; S24 on C5 equatorial; N8 on C7 axial; C15 on C7 equatorial; C22 on C21 equatorial,0.000
2,C1-O2-C3-O4 -3°; O2-C3-C5-C6 56°; C6-C7-N8-C9 140°; C7-N8-C10-N11 -171°; C6-C7-C15-C16 -78°; C3 on C5 axial; S24 on C5 equatorial; N8 on C7 axial; C15 on C7 equatorial; C22 on C21 equatorial,0.002
3,C1-O2-C3-O4 -4°; O2-C3-C5-C6 57°; C6-C7-N8-C9 137°; C7-N8-C10-N11 0°; C6-C7-C15-C16 -86°; C3 on C5 axial; S24 on C5 equatorial; N8 on C7 axial; C15 on C7 equatorial; C22 on C21 equatorial,0.014

**OB(O)[C@@](O)(Cl)c1ccccc1**

conformer,shape,relative energy (eV)
1,H13-O1-B2-O3 -2°; O1-B2-O3-H14 -179°; O1-B2-C4-O5 171°; B2-C4-O5-H15 177°; B2-C4-C7-C8 100°; hydrogen bond O3-H···O5 2.16 Å,0.000
2,H13-O1-B2-O3 176°; O1-B2-O3-H14 -178°; O1-B2-C4-O5 162°; B2-C4-O5-H15 177°; B2-C4-C7-C8 94°; hydrogen bond O3-H···O5 2.20 Å,0.047
3,H13-O1-B2-O3 -174°; O1-B2-O3-H14 -180°; O1-B2-C4-O5 -139°; B2-C4-O5-H15 58°; B2-C4-C7-C8 -51°,0.122
4,H13-O1-B2-O3 -3°; O1-B2-O3-H14 4°; O1-B2-C4-O5 162°; B2-C4-O5-H15 29°; B2-C4-C7-C8 116°; hydrogen bond O5-H···O3 2.16 Å,0.185